Deprotonation enthalpies (computed, isolated molecules, 298.15 K, from a machine-learned potential, ±2 kJ/mol)

N#CC1COC(C=O)C1:

| ion formed | atom | deprotonation enthalpy (kJ/mol) |
| --- | --- | --- |
| N#CC1CO[C-](C=O)C1 | C | 1486.4 |
| N#C[C-]1COC(C=O)C1 | C | 1501.0 |

N#CC1COC(CN)C1:

| ion formed | atom | deprotonation enthalpy (kJ/mol) |
| --- | --- | --- |
| N#C[C-]1COC(CN)C1 | C | 1536.5 |
| N#CC1COC(C[NH-])C1 | N | 1600.5 |

N#CC1COC(CO)C1:

| ion formed | atom | deprotonation enthalpy (kJ/mol) |
| --- | --- | --- |
| N#CC1COC(C[O-])C1 | O | 1511.2 |
| N#C[C-]1COC(CO)C1 | C | 1520.8 |

N#CC1COC(Cc2ccccc2)C1:

| ion formed | atom | deprotonation enthalpy (kJ/mol) |
| --- | --- | --- |
| N#C[C-]1COC(Cc2ccccc2)C1 | C | 1528.1 |

N#CC1COC(Cl)C1:

| ion formed | atom | deprotonation enthalpy (kJ/mol) |
| --- | --- | --- |
| N#C[C-]1COC(Cl)C1 | C | 1506.2 |

N#CC1COC(F)C1:

| ion formed | atom | deprotonation enthalpy (kJ/mol) |
| --- | --- | --- |
| N#C[C-]1COC(F)C1 | C | 1518.3 |